## Computed effects of one substituent (gas phase, 298.15 K, from a machine-learned potential, ±2 kJ/mol)

### Bond dissociation enthalpy

substituent,molecule,product,bond dissociation enthalpy (kJ/mol)
H,CC(C)(C)N1CCCCC1=O,CC(C)(C)N1CCC[CH]C1=O + [H],390
phenyl,CC(C)(C)N1CCC(c2ccccc2)CC1=O,CC(C)(C)N1CCC(c2ccccc2)[CH]C1=O + [H],390
methylthio,CSC1CCN(C(C)(C)C)C(=O)C1,CSC1[CH]C(=O)N(C(C)(C)C)CC1 + [H],390
isopropyl,CC(C)C1CCN(C(C)(C)C)C(=O)C1,CC(C)C1[CH]C(=O)N(C(C)(C)C)CC1 + [H],391
formyl,CC(C)(C)N1CCC(C=O)CC1=O,CC(C)(C)N1CCC(C=O)[CH]C1=O + [H],391
mercapto,CC(C)(C)N1CCC(S)CC1=O,CC(C)(C)N1CCC(S)[CH]C1=O + [H],391
ethyl,CCC1CCN(C(C)(C)C)C(=O)C1,CCC1[CH]C(=O)N(C(C)(C)C)CC1 + [H],392
aminomethyl,CC(C)(C)N1CCC(CN)CC1=O,CC(C)(C)N1CCC(CN)[CH]C1=O + [H],392
methyl,CC1CCN(C(C)(C)C)C(=O)C1,CC1[CH]C(=O)N(C(C)(C)C)CC1 + [H],392
acetyl,CC(=O)C1CCN(C(C)(C)C)C(=O)C1,CC(=O)C1[CH]C(=O)N(C(C)(C)C)CC1 + [H],392
hydroxymethyl,CC(C)(C)N1CCC(CO)CC1=O,CC(C)(C)N1CCC(CO)[CH]C1=O + [H],392
chloro,CC(C)(C)N1CCC(Cl)CC1=O,CC(C)(C)N1CCC(Cl)[CH]C1=O + [H],392
bromo,CC(C)(C)N1CCC(Br)CC1=O,CC(C)(C)N1CCC(Br)[CH]C1=O + [H],395
ethynyl,C#CC1CCN(C(C)(C)C)C(=O)C1,C#CC1[CH]C(=O)N(C(C)(C)C)CC1 + [H],396
trifluoromethyl,CC(C)(C)N1CCC(C(F)(F)F)CC1=O,CC(C)(C)N1CCC(C(F)(F)F)[CH]C1=O + [H],397
methoxy,COC1CCN(C(C)(C)C)C(=O)C1,COC1[CH]C(=O)N(C(C)(C)C)CC1 + [H],398
hydroxy,CC(C)(C)N1CCC(O)CC1=O,CC(C)(C)N1CCC(O)[CH]C1=O + [H],398
acetoxy,CC(=O)OC1CCN(C(C)(C)C)C(=O)C1,CC(=O)OC1[CH]C(=O)N(C(C)(C)C)CC1 + [H],398
cyano,CC(C)(C)N1CCC(C#N)CC1=O,CC(C)(C)N1CCC(C#N)[CH]C1=O + [H],399
nitro,CC(C)(C)N1CCC([N+](=O)[O-])CC1=O,CC(C)(C)N1CCC([N+](=O)[O-])[CH]C1=O + [H],401

substituent,molecule,product,bond dissociation enthalpy (kJ/mol)
2-furyl,COC(=O)C(=S)Cc1ccco1,COC(=O)[C]=S + [CH2]c1ccco1,281
ethynyl,C#CCC(=S)C(=O)OC,C#C[CH2] + COC(=O)[C]=S,292
4-(trifluoromethyl)phenyl,COC(=O)C(=S)Cc1ccc(C(F)(F)F)cc1,COC(=O)[C]=S + [CH2]c1ccc(C(F)(F)F)cc1,298
methoxycarbonyl,COC(=O)CC(=S)C(=O)OC,[CH2]C(=O)OC + COC(=O)[C]=S,328
chloromethyl,COC(=O)C(=S)CCCl,COC(=O)[C]=S + [CH2]CCl,342
H,COC(=O)C(C)=S,COC(=O)[C]=S + [CH3],349

### Loss of hydrogen chloride

substituent,molecule,product,reaction enthalpy (kJ/mol)
cyano,CCC(Cl)C#N,CC=CC#N + Cl,31
carboxy,CCC(Cl)C(=O)O,CC=CC(=O)O + Cl,37
formyl,CCC(Cl)C=O,CC=CC=O + Cl,39
vinyl,C=CC(Cl)CC,C=CC=CC + Cl,44
acetyl,CCC(Cl)C(C)=O,CC=CC(C)=O + Cl,44
2-thienyl,CCC(Cl)c1cccs1,CC=Cc1cccs1 + Cl,45
4-nitrophenyl,CCC(Cl)c1ccc([N+](=O)[O-])cc1,CC=Cc1ccc([N+](=O)[O-])cc1 + Cl,47
4-pyridyl,CCC(Cl)c1ccncc1,CC=Cc1ccncc1 + Cl,47
4-(trifluoromethyl)phenyl,CCC(Cl)c1ccc(C(F)(F)F)cc1,CC=Cc1ccc(C(F)(F)F)cc1 + Cl,48
4-fluorophenyl,CCC(Cl)c1ccc(F)cc1,CC=Cc1ccc(F)cc1 + Cl,50
4-methylphenyl,CCC(Cl)c1ccc(C)cc1,CC=Cc1ccc(C)cc1 + Cl,51
dihydroxyboryl,CCC(Cl)B(O)O,CC=CB(O)O + Cl,55
trimethylsilyl,CCC(Cl)[Si](C)(C)C,CC=C[Si](C)(C)C + Cl,56
acetamido,CCC(Cl)NC(C)=O,CC=CNC(C)=O + Cl,56
methylthio,CCC(Cl)SC,CC=CSC + Cl,58
tert-butyl,CCC(Cl)C(C)(C)C,CC=CC(C)(C)C + Cl,61
hydroxy,CCC(O)Cl,CC=CO + Cl,67
fluoro,CCC(F)Cl,CC=CF + Cl,67
methoxy,CCC(Cl)OC,CC=COC + Cl,69
dimethylamino,CCC(Cl)N(C)C,CC=CN(C)C + Cl,70